Computed conformers (gas phase, atoms numbered as in the SMILES, hydrogens last, machine-learned potential, ±0.1 kcal/mol)

**CS(=O)(=O)[C@H](CO)NC1CCC1**

conformer,shape,energy above the lowest (kcal/mol)
1,C1-S2-C5-C6 174°; S2-C5-C6-O7 -77°; C5-C6-O7-H19 63°; S2-C5-N8-C9 -151°; C5-N8-C9-C10 178°; hydrogen bond O7-H···O4 2.09 Å,0.00
2,C1-S2-C5-C6 71°; S2-C5-C6-O7 69°; C5-C6-O7-H19 -54°; S2-C5-N8-C9 -89°; C5-N8-C9-C10 -65°; hydrogen bond O7-H···O3 1.97 Å,1.15
3,C1-S2-C5-C6 -169°; S2-C5-C6-O7 76°; C5-C6-O7-H19 -60°; S2-C5-N8-C9 -161°; C5-N8-C9-C10 81°; hydrogen bond O7-H···O3 2.08 Å,1.37
4,C1-S2-C5-C6 -72°; S2-C5-C6-O7 177°; C5-C6-O7-H19 40°; S2-C5-N8-C9 57°; C5-N8-C9-C10 -89°; hydrogen bond O7-H···N8 2.26 Å,2.05
5,C1-S2-C5-C6 73°; S2-C5-C6-O7 172°; C5-C6-O7-H19 41°; S2-C5-N8-C9 -67°; C5-N8-C9-C10 -156°; hydrogen bond O7-H···N8 2.27 Å,2.92

**O=C(O)Cc1ncccc1OC(F)(F)F**

conformer,shape,energy above the lowest (kcal/mol)
1,O1-C2-O3-H16 176°; O1-C2-C4-C5 -148°; C2-C4-C5-N6 -41°; C9-C10-O11-C12 -84°; C10-O11-C12-F13 64°; hydrogen bond O3-H···N6 1.79 Å,0.00
2,O1-C2-O3-H16 0°; O1-C2-C4-C5 1°; C2-C4-C5-N6 -106°; C9-C10-O11-C12 1°; C10-O11-C12-F13 -61°,0.09
3,O1-C2-O3-H16 175°; O1-C2-C4-C5 -147°; C2-C4-C5-N6 -41°; C9-C10-O11-C12 9°; C10-O11-C12-F13 176°; hydrogen bond O3-H···N6 1.78 Å,0.64
4,O1-C2-O3-H16 177°; O1-C2-C4-C5 -161°; C2-C4-C5-N6 -23°; C9-C10-O11-C12 1°; C10-O11-C12-F13 180°; hydrogen bond O3-H···N6 1.74 Å,0.68
5,O1-C2-O3-H16 0°; O1-C2-C4-C5 -155°; C2-C4-C5-N6 -118°; C9-C10-O11-C12 2°; C10-O11-C12-F13 -61°,0.98